Computed bond lengths and angles of CN[C@@H]1CC[C@H](C(=O)[C@@H](OC)S(N)(=O)=O)C1 (isolated molecules, atoms numbered as in the SMILES, hydrogens last):

bond	length (Å)
C1-N2	1.453
N2-C3	1.458
C3-C4	1.527
C4-C5	1.533
C5-C6	1.561
C6-C7	1.503
C7=O8	1.213
C7-C9	1.533
C9-O10	1.386
O10-C11	1.425
C9-S12	1.829
S12-N13	1.627
S12=O14	1.424
S12=O15	1.427
C6-C16	1.535
C16-C3	1.525
C1-H17	1.098
C1-H18	1.089
C1-H19	1.088
N2-H20	1.011
C3-H21	1.099
C4-H22	1.089
C4-H23	1.092
C5-H24	1.089
C5-H25	1.086
C6-H26	1.091
C9-H27	1.095
C11-H28	1.093
C11-H29	1.087
C11-H30	1.085
N13-H31	1.010
N13-H32	1.013
C16-H33	1.089
C16-H34	1.089

angle	value (degrees)
C1-N2-C3	113.1
N2-C3-C4	109.4
N2-C3-C16	110.0
C4-C3-C16	101.8
C3-C4-C5	103.7
C4-C5-C6	104.7
C5-C6-C7	111.2
C5-C6-C16	105.6
C7-C6-C16	112.3
C6-C7-O8	124.7
C6-C7-C9	117.4
O8-C7-C9	117.9
C7-C9-O10	111.5
C7-C9-S12	107.0